Reaction enthalpies from bond strengths, calculated (gas phase, 298.15 K, bond dissociation enthalpies in kJ/mol, ±2 kJ/mol)

CC(=O)Nc1cc(N)on1 + [H][H] → Nc1ccno1 + CC(N)=O: ΔH -34 kJ/mol
  broken: C-N in CC(=O)Nc1cc(N)on1 483, H-H in [H][H] 435
  formed: C-H in Nc1ccno1 485, N-H in CC(N)=O 467

CC(=O)Nc1cc([N+](=O)[O-])no1 + Br → CC(=O)Nc1cc(Br)no1 + O=[NH+][O-]: ΔH 10 kJ/mol
  broken: C-N in CC(=O)Nc1cc([N+](=O)[O-])no1 285, Br-H in Br 365
  formed: C-Br in CC(=O)Nc1cc(Br)no1 346, N-H in O=[NH+][O-] 294

CC(=O)Nc1cc([N+](=O)[O-])on1 + N → CC(N)=O + Nc1cc([N+](=O)[O-])on1: ΔH 4 kJ/mol
  broken: C-N in CC(=O)Nc1cc([N+](=O)[O-])on1 370, N-H in N 449
  formed: C-N in CC(N)=O 410, N-H in Nc1cc([N+](=O)[O-])on1 405